Conformers (computed, gas phase, atoms numbered as in the SMILES, hydrogens last, ±0.4 kJ/mol)

NCC[C@@H](N=O)Oc1ccccc1:

conformer,shape,relative energy (kJ/mol)
1,H14-N1-C2-C3 174°; N1-C2-C3-C4 -60°; C2-C3-C4-N5 172°; C3-C4-N5-O6 125°; C3-C4-O7-C8 149°,0.00
2,H14-N1-C2-C3 -160°; N1-C2-C3-C4 -54°; C2-C3-C4-N5 179°; C3-C4-N5-O6 118°; C3-C4-O7-C8 162°,1.44
3,H14-N1-C2-C3 72°; N1-C2-C3-C4 63°; C2-C3-C4-N5 70°; C3-C4-N5-O6 121°; C3-C4-O7-C8 162°,3.83
4,H14-N1-C2-C3 69°; N1-C2-C3-C4 -179°; C2-C3-C4-N5 172°; C3-C4-N5-O6 116°; C3-C4-O7-C8 164°,4.58
5,H14-N1-C2-C3 176°; N1-C2-C3-C4 -178°; C2-C3-C4-N5 178°; C3-C4-N5-O6 -84°; C3-C4-O7-C8 168°,6.90

NCC[C@@H](N=O)[N+](=O)[O-]:

conformer,shape,relative energy (kJ/mol)
1,H10-N1-C2-C3 -78°; N1-C2-C3-C4 -59°; C2-C3-C4-N5 171°; C3-C4-N5-O6 121°; C3-C4-N7-O8 -32°,0.00
2,H10-N1-C2-C3 65°; N1-C2-C3-C4 50°; C2-C3-C4-N5 157°; C3-C4-N5-O6 119°; C3-C4-N7-O8 154°,2.36
3,H10-N1-C2-C3 87°; N1-C2-C3-C4 -54°; C2-C3-C4-N5 -175°; C3-C4-N5-O6 -69°; C3-C4-N7-O8 111°,5.17
4,H10-N1-C2-C3 76°; N1-C2-C3-C4 63°; C2-C3-C4-N5 82°; C3-C4-N5-O6 -90°; C3-C4-N7-O8 -5°,7.44
5,H10-N1-C2-C3 70°; N1-C2-C3-C4 -58°; C2-C3-C4-N5 -175°; C3-C4-N5-O6 -74°; C3-C4-N7-O8 118°,9.23

NCC[C@@H](N=O)c1ccc(N)cc1:

conformer,shape,relative energy (kJ/mol)
1,H14-N1-C2-C3 -68°; N1-C2-C3-C4 -60°; C2-C3-C4-N5 -178°; C3-C4-N5-O6 -107°; C3-C4-C7-C8 -65°,0.00
2,H14-N1-C2-C3 -167°; N1-C2-C3-C4 -58°; C2-C3-C4-N5 -173°; C3-C4-N5-O6 -117°; C3-C4-C7-C8 128°,1.95
3,H14-N1-C2-C3 57°; N1-C2-C3-C4 -179°; C2-C3-C4-N5 178°; C3-C4-N5-O6 -112°; C3-C4-C7-C8 123°,3.32
4,H14-N1-C2-C3 177°; N1-C2-C3-C4 -177°; C2-C3-C4-N5 179°; C3-C4-N5-O6 -115°; C3-C4-C7-C8 123°,3.92
5,H14-N1-C2-C3 72°; N1-C2-C3-C4 63°; C2-C3-C4-N5 71°; C3-C4-N5-O6 15°; C3-C4-C7-C8 118°,3.93

NCC[C@@H](O)N=O:

conformer,shape,relative energy (kJ/mol)
1,H8-N1-C2-C3 73°; N1-C2-C3-C4 60°; C2-C3-C4-O5 -61°; C3-C4-O5-H15 41°; C3-C4-N6-O7 -113°; hydrogen bond O5-H···N1 1.92 Å,0.00
2,H8-N1-C2-C3 -169°; N1-C2-C3-C4 64°; C2-C3-C4-O5 -59°; C3-C4-O5-H15 32°; C3-C4-N6-O7 90°; hydrogen bond O5-H···N1 1.90 Å,3.53
3,H8-N1-C2-C3 51°; N1-C2-C3-C4 61°; C2-C3-C4-O5 57°; C3-C4-O5-H15 126°; C3-C4-N6-O7 -125°; hydrogen bond O5-H···O7 1.92 Å,5.31
4,H8-N1-C2-C3 62°; N1-C2-C3-C4 -180°; C2-C3-C4-O5 62°; C3-C4-O5-H15 126°; C3-C4-N6-O7 -125°; hydrogen bond O5-H···O7 1.91 Å,6.27
5,H8-N1-C2-C3 -175°; N1-C2-C3-C4 180°; C2-C3-C4-O5 62°; C3-C4-O5-H15 127°; C3-C4-N6-O7 -126°; hydrogen bond O5-H···O7 1.91 Å,6.59

NCCN=O:

conformer,shape,relative energy (kJ/mol)
1,H6-N1-C2-C3 -55°; N1-C2-C3-N4 -68°; C2-C3-N4-O5 104°,0.00
2,H6-N1-C2-C3 64°; N1-C2-C3-N4 -67°; C2-C3-N4-O5 -135°,1.15
3,H6-N1-C2-C3 -69°; N1-C2-C3-N4 68°; C2-C3-N4-O5 -132°,1.28
4,H6-N1-C2-C3 -173°; N1-C2-C3-N4 174°; C2-C3-N4-O5 118°,4.95
5,H6-N1-C2-C3 173°; N1-C2-C3-N4 -178°; C2-C3-N4-O5 4°,5.06

Nc1ccc([C@@H](CCCO)N=O)cc1:

conformer,shape,relative energy (kJ/mol)
1,H15-N1-C2-C3 27°; C4-C5-C6-C7 129°; C5-C6-C7-C8 -56°; C6-C7-C8-C9 -65°; C7-C8-C9-O10 68°,0.00
2,H15-N1-C2-C3 -27°; C4-C5-C6-C7 -57°; C5-C6-C7-C8 -63°; C6-C7-C8-C9 -178°; C7-C8-C9-O10 61°,1.01
3,H15-N1-C2-C3 157°; C4-C5-C6-C7 -52°; C5-C6-C7-C8 -175°; C6-C7-C8-C9 -178°; C7-C8-C9-O10 62°,2.05
4,H15-N1-C2-C3 26°; C4-C5-C6-C7 118°; C5-C6-C7-C8 178°; C6-C7-C8-C9 57°; C7-C8-C9-O10 52°,2.28
5,H15-N1-C2-C3 -26°; C4-C5-C6-C7 -58°; C5-C6-C7-C8 -64°; C6-C7-C8-C9 -178°; C7-C8-C9-O10 -178°,2.52